# Conformers, computed (isolated molecules, atoms numbered as in the SMILES, hydrogens last, ±0.1 kcal/mol)

## C#C/C(Cc1ccc(Cl)cc1)=N\O

conformer: shape | ΔE (kcal/mol)
1: C2-C3-C4-C5 -67°; C3-C4-C5-C6 -66°; C3-N12-O13-H21 -179° | 0.00
2: C2-C3-C4-C5 63°; C3-C4-C5-C6 -110°; C3-N12-O13-H21 179° | 0.00
3: C2-C3-C4-C5 -179°; C3-C4-C5-C6 91°; C3-N12-O13-H21 180° | 1.43

## C[C@H]1C[C@@H](N)[C@H]2NCS[C@H](C(=O)Oc3ccccc3)[C@@]2(S)C1

1: C3-C4-N5-H30 80°; S9-C10-C11-O12 -86°; C10-C11-O13-C14 -174°; C11-O13-C14-C15 72°; C10-C20-S21-H42 -72°; C1 on C2 equatorial; N5 on C4 equatorial; N7 on C6 axial; C10 on C20 equatorial; S21 on C20 axial; C4 on C6 equatorial; C11 on C10 axial; S21 on C20 equatorial; C22 on C20 axial | 0.00
2: C3-C4-N5-H30 -47°; S9-C10-C11-O12 -87°; C10-C11-O13-C14 -171°; C11-O13-C14-C15 67°; C10-C20-S21-H42 -70°; C1 on C2 equatorial; N5 on C4 equatorial; N7 on C6 axial; C10 on C20 equatorial; S21 on C20 axial; C4 on C6 equatorial; C11 on C10 axial; S21 on C20 equatorial; C22 on C20 axial; hydrogen bond N7-H···N5 2.24 Å | 0.69
3: C3-C4-N5-H30 80°; S9-C10-C11-O12 -73°; C10-C11-O13-C14 -179°; C11-O13-C14-C15 -74°; C10-C20-S21-H42 61°; C1 on C2 equatorial; N5 on C4 equatorial; N7 on C6 axial; C10 on C20 equatorial; S21 on C20 axial; C4 on C6 equatorial; C11 on C10 axial; S21 on C20 equatorial; C22 on C20 axial | 1.21
4: C3-C4-N5-H30 -49°; S9-C10-C11-O12 -74°; C10-C11-O13-C14 -173°; C11-O13-C14-C15 -107°; C10-C20-S21-H42 63°; C1 on C2 equatorial; N5 on C4 equatorial; N7 on C6 axial; C10 on C20 equatorial; S21 on C20 axial; C4 on C6 equatorial; C11 on C10 axial; S21 on C20 equatorial; C22 on C20 axial | 2.01
5: C3-C4-N5-H30 79°; S9-C10-C11-O12 -87°; C10-C11-O13-C14 6°; C11-O13-C14-C15 -96°; C10-C20-S21-H42 -71°; C1 on C2 equatorial; N5 on C4 equatorial; N7 on C6 axial; C10 on C20 equatorial; S21 on C20 axial; C4 on C6 equatorial; C11 on C10 axial; S21 on C20 equatorial; C22 on C20 axial | 2.87

## c1ccc(O[C@H]2CC[C@H](c3ccco3)C2)cc1

1: C3-C4-O5-C6 1°; C4-O5-C6-C7 74°; C8-C9-C10-C11 119° | 0.00
2: C3-C4-O5-C6 -1°; C4-O5-C6-C7 171°; C8-C9-C10-C11 120° | 0.32
3: C3-C4-O5-C6 6°; C4-O5-C6-C7 167°; C8-C9-C10-C11 122° | 0.42
4: C3-C4-O5-C6 177°; C4-O5-C6-C7 169°; C8-C9-C10-C11 117° | 1.33